Heats of reaction, calculated (isolated molecules, 298.15 K, from a machine-learned potential, ±0.9 kcal/mol)

reaction                                                                                           type                                                 heat of reaction (kcal/mol)  ΔG (kcal/mol)
C#CCC(=O)Nc1cccc(C(C)(C)C)c1 + O[N+](=O)[O-] → C#CCC(=O)Nc1cc(C(C)(C)C)ccc1[N+](=O)[O-] + O        nitration of the aromatic ring with nitric acid      -30.5                        -28.6
C#CCC(=O)Nc1cccc(C(C)(C)C)c1 + O[N+](=O)[O-] → C#CCC(=O)Nc1ccc([N+](=O)[O-])c(C(C)(C)C)c1 + O      nitration of the aromatic ring with nitric acid      -23.6                        -22.1
OCC1CC2SCCC2CN1 + ClCl → OCC1CC2SCC(Cl)C2CN1 + Cl                                                  chlorination of a saturated carbon                   -30.3                        -29.7
OCC1CC2SCCC2CN1 + OO → O=S1CCC2CNC(CO)CC21 + O                                                     oxidation of the sulfur atom with hydrogen peroxide  -49.8                        -48.9
O=S(=O)(NCc1ccccc1)c1cccc(Br)c1 + O[N+](=O)[O-] → O=[N+]([O-])c1c(Br)cccc1S(=O)(=O)NCc1ccccc1 + O  nitration of the aromatic ring with nitric acid      -21.6                        -19.6
O=S(=O)(NCc1ccccc1)c1cccc(Br)c1 + ClCl → O=S(=O)(NCc1cccc(Cl)c1)c1cccc(Br)c1 + Cl                  chlorination of the aromatic ring                    -28.9                        -28.1
CN1CCCC1S + ClCl → SC1CCCN1CCl + Cl                                                                chlorination of a saturated carbon                   -34.0                        -33.6
CN1CCCC1S + ClCl → CN1CC(Cl)CC1S + Cl                                                              chlorination of a saturated carbon                   -30.5                        -29.6
COCCCCCc1ccccc1 + C → CCCCCOC + Cc1ccccc1                                                          exchange of groups with methane                      3.1                          -0.4
COCCCCCc1ccccc1 + O[N+](=O)[O-] → COCCCCCc1cccc([N+](=O)[O-])c1 + O                                nitration of the aromatic ring with nitric acid      -30.6                        -29.5
CC(C)Cc1cccc(OS(C)(=O)=O)c1 + O[N+](=O)[O-] → CC(C)Cc1cccc(OS(C)(=O)=O)c1[N+](=O)[O-] + O          nitration of the aromatic ring with nitric acid      -24.3                        -22.4
CC(C)Cc1cccc(OS(C)(=O)=O)c1 + ClCl → CC(C)(Cl)Cc1cccc(OS(C)(=O)=O)c1 + Cl                          chlorination of a saturated carbon                   -33.4                        -31.9